Calculated bond strengths (isolated molecules, 298.15 K, machine-learned potential, ±2 kJ/mol)

**C#CC(O)C(F)n1nnnc1OCCN**

bond: radicals formed; bond dissociation enthalpy (kJ/mol)
- C-C: [C]#C + NCCOc1nnnn1C(F)[CH]O; 497
- C-O: C#C[CH]C(F)n1nnnc1OCCN + [OH]; 366
- C-C: C#C[CH]O + NCCOc1nnnn1[CH]F; 337
- C-F: C#CC(O)[CH]n1nnnc1OCCN + [F]; 464
- C-N: C#CC(O)[CH]F + NCCOC1=NN=N[N]1; 396
- C-O: C#CC(O)C(F)n1[c]nnn1 + NCC[O]; 494
- C-O: C#CC(O)C(F)n1nnnc1[O] + [CH2]CN; 320
- C-C: C#CC(O)C(F)n1nnnc1O[CH2] + [CH2]N; 374
- C-N: C#CC(O)C(F)n1nnnc1OC[CH2] + [NH2]; 380
- C-H: [C]#CC(O)C(F)n1nnnc1OCCN + [H]; 559
- C-H: C#C[C](O)C(F)n1nnnc1OCCN + [H]; 363
- O-H: C#CC([O])C(F)n1nnnc1OCCN + [H]; 474
- C-H: C#CC(O)[C](F)n1nnnc1OCCN + [H]; 431
- C-H: C#CC(O)C(F)n1nnnc1O[CH]CN + [H]; 424
- C-H: C#CC(O)C(F)n1nnnc1OC[CH]N + [H]; 390
- N-H: C#CC(O)C(F)n1nnnc1OCC[NH] + [H]; 425

**C#CC(O)C1CCCS1**

- C-C: [C]#C + O[CH]C1CCCS1; 495
- C-O: C#C[CH]C1CCCS1 + [OH]; 350
- C-C: C#C[CH]O + [CH]1CCCS1; 286
- C-H: [C]#CC(O)C1CCCS1 + [H]; 557
- C-H: C#C[C](O)C1CCCS1 + [H]; 350
- O-H: C#CC([O])C1CCCS1 + [H]; 455
- C-H: C#CC(O)[C]1CCCS1 + [H]; 388
- C-H: C#CC(O)C1[CH]CCS1 + [H]; 414
- C-H: C#CC(O)C1C[CH]CS1 + [H]; 418
- C-H: C#CC(O)C1CC[CH]S1 + [H]; 388